Relaxed molecules, calculated positions (Å). Atoms in the order of the SMILES, hydrogens last

26
C12H10FNOS
O 2.854 1.720 2.462
N 2.760 1.325 1.329
C 1.421 0.716 1.025
C 0.720 1.690 0.064
C -0.669 1.222 -0.267
C -1.740 1.570 0.555
C -3.026 1.109 0.297
C -3.220 0.290 -0.800
F -4.459 -0.160 -1.061
C -2.185 -0.077 -1.640
C -0.908 0.394 -1.364
C 1.643 -0.641 0.453
C 1.087 -1.814 0.882
C 1.469 -2.929 0.088
C 2.311 -2.577 -0.927
S 2.648 -0.898 -0.921
H 0.861 0.636 1.959
H 0.683 2.671 0.540
H 1.322 1.785 -0.842
H -1.572 2.216 1.408
H -3.864 1.377 0.922
H -2.383 -0.716 -2.488
H -0.086 0.112 -2.009
H 0.420 -1.868 1.730
H 1.140 -3.941 0.265
H 2.770 -3.215 -1.662

Bonds of each atom but hydrogen, with their lengths:
O1: N2 1.204
N2: O1 1.204, C3 1.502
C3: N2 1.502, C4 1.537, C12 1.489, H17 1.092
C4: C3 1.537, C5 1.503, H18 1.091, H19 1.092
C5: C4 1.503, C6 1.394, C11 1.395
C6: C5 1.394, C7 1.390, H20 1.083
C7: C6 1.390, C8 1.383, H21 1.079
C8: C7 1.383, F9 1.344, C10 1.383
F9: C8 1.344
C10: C8 1.383, C11 1.389, H22 1.080
C11: C5 1.395, C10 1.389, H23 1.082
C12: C3 1.489, C13 1.367, S16 1.722
C13: C12 1.367, C14 1.421, H24 1.080
C14: C13 1.421, C15 1.365, H25 1.079
C15: C14 1.365, S16 1.712, H26 1.076
S16: C12 1.722, C15 1.712

Double bond: O1=N2
Aromatic bonds: C5:C6, C5:C11, C6:C7, C7:C8, C8:C10, C10:C11, C12:C13, C12:S16, C13:C14, C14:C15, C15:S16

C3 [C@@H]: H17, C4, C12 clockwise seen from N2

SMILES: O=N[C@@H](Cc1ccc(F)cc1)c1cccs1


25
C8H13BO3
C -2.727 2.864 -0.996
C -2.077 1.844 -1.551
C -1.057 1.016 -0.833
O -1.331 -0.356 -1.169
C -0.662 -1.285 -0.434
C 0.220 -1.075 0.548
C 0.878 -2.186 1.260
C 1.191 -2.037 2.726
C 2.304 -2.022 1.720
B 0.406 1.426 -1.322
O 1.032 2.458 -0.703
O 0.996 0.799 -2.372
H -3.418 3.465 -1.569
H -2.577 3.126 0.042
H -2.240 1.592 -2.593
H -1.172 1.161 0.245
H -0.935 -2.284 -0.747
H 0.486 -0.073 0.862
H 0.593 -3.178 0.933
H 1.085 -2.907 3.357
H 0.920 -1.101 3.192
H 2.954 -2.882 1.667
H 2.780 -1.076 1.510
H 1.880 2.659 -1.107
H 0.472 0.052 -2.671

Bonds of each atom but hydrogen, with their lengths:
C1: C2 1.331, H13 1.080, H14 1.081
C2: C1 1.331, C3 1.497, H15 1.084
C3: C2 1.497, O4 1.439, B10 1.596, H16 1.094
O4: C3 1.439, C5 1.360
C5: O4 1.360, C6 1.337, H17 1.082
C6: C5 1.337, C7 1.475, H18 1.083
C7: C6 1.475, C8 1.506, C9 1.507, H19 1.083
C8: C7 1.506, C9 1.500, H20 1.080, H21 1.080
C9: C7 1.507, C8 1.500, H22 1.079, H23 1.080
B10: C3 1.596, O11 1.356, O12 1.358
O11: B10 1.356, H24 0.961
O12: B10 1.358, H25 0.960

Double bonds: C1=C2, C5=C6

C3 [C@@H]: H16, O4, B10 clockwise seen from C2
C5=C6 E: O4 and C7 on opposite sides

SMILES: C=C[C@@H](O/C=C/C1CC1)B(O)O


27
C11H14N2
C -0.484 0.986 4.105
C -0.084 0.541 2.727
C -0.760 -0.493 2.083
C -0.368 -0.932 0.822
C 0.714 -0.346 0.169
C 1.121 -0.787 -1.208
C 0.544 0.140 -2.295
C 1.057 -0.258 -3.611
N 1.430 -0.603 -4.650
C -0.988 0.151 -2.331
N -1.499 -1.189 -2.596
C 1.389 0.692 0.810
C 0.996 1.129 2.069
H -1.543 0.811 4.283
H -0.283 2.046 4.249
H 0.074 0.439 4.866
H -1.604 -0.963 2.573
H -0.908 -1.733 0.333
H 0.771 -1.800 -1.401
H 2.208 -0.785 -1.295
H 0.885 1.161 -2.109
H -1.338 0.465 -1.349
H -1.311 0.902 -3.059
H -1.288 -1.463 -3.548
H -2.505 -1.203 -2.504
H 2.237 1.159 0.323
H 1.538 1.935 2.549

Bonds of each atom but hydrogen, with their lengths:
C1: C2 1.502, H14 1.088, H15 1.088, H16 1.091
C2: C1 1.502, C3 1.393, C13 1.395
C3: C2 1.393, C4 1.392, H17 1.083
C4: C3 1.392, C5 1.393, H18 1.083
C5: C4 1.393, C6 1.502, C12 1.394
C6: C5 1.502, C7 1.541, H19 1.089, H20 1.090
C7: C6 1.541, C8 1.467, C10 1.532, H21 1.092
C8: C7 1.467, N9 1.157
N9: C8 1.157
C10: C7 1.532, N11 1.458, H22 1.089, H23 1.095
N11: C10 1.458, H24 1.013, H25 1.010
C12: C5 1.394, C13 1.389, H26 1.084
C13: C2 1.395, C12 1.389, H27 1.083

Triple bond: C8#N9
Aromatic bonds: C2:C3, C2:C13, C3:C4, C4:C5, C5:C12, C12:C13

C7 [C@@H]: H21, C8, C10 clockwise seen from C6

SMILES: Cc1ccc(C[C@@H](C#N)CN)cc1